**Computed reaction enthalpies from bond strengths (gas phase, 298.15 K, bond dissociation enthalpies in kJ/mol, ±2 kJ/mol)**

C#CC1CC(C(C)=O)CCC1=O + OO (hydrogen peroxide) → CC(=O)O (acetic acid) + C#CC1CC(O)CCC1=O; broken C-C in C#CC1CC(C(C)=O)CCC1=O 344.5, O-O in OO (hydrogen peroxide) 209.5; formed C-O in CC(=O)O (acetic acid) 457.5, C-O in C#CC1CC(O)CCC1=O 399.8; ΔH 554.0 - 857.3 = -303.3 kJ/mol